Calculated conformers (gas phase, atoms numbered as in the SMILES, hydrogens last, ±0.004 eV)

N#C[C@]1(Br)CCC[C@H]1NN

conformer	shape	ΔE (eV)
1	C7-C8-N9-N10 -176°; C8-N9-N10-H19 153°	0.000
2	C7-C8-N9-N10 -178°; C8-N9-N10-H19 -36°	0.023
3	C7-C8-N9-N10 -72°; C8-N9-N10-H19 -88°	0.076
4	C7-C8-N9-N10 -75°; C8-N9-N10-H19 86°	0.088
5	C7-C8-N9-N10 -65°; C8-N9-N10-H19 92°	0.092

COc1ncc(OC(=O)c2cnon2)s1

conformer	shape	ΔE (eV)
1	C1-O2-C3-N4 -1°; C5-C6-O7-C8 -179°; C6-O7-C8-O9 0°; O7-C8-C10-C11 -179°	0.000
2	C1-O2-C3-N4 0°; C5-C6-O7-C8 -1°; C6-O7-C8-O9 0°; O7-C8-C10-C11 180°	0.044
3	C1-O2-C3-N4 -1°; C5-C6-O7-C8 109°; C6-O7-C8-O9 1°; O7-C8-C10-C11 179°	0.047
4	C1-O2-C3-N4 0°; C5-C6-O7-C8 -1°; C6-O7-C8-O9 0°; O7-C8-C10-C11 1°	0.090

CO[C@H]1CC[C@H](/C=N\O)OSC1

conformer	shape	ΔE (eV)
1	C1-O2-C3-C4 165°; C5-C6-C7-N8 81°; C7-N8-O9-H23 177°	0.000
2	C1-O2-C3-C4 82°; C5-C6-C7-N8 79°; C7-N8-O9-H23 177°	0.006
3	C1-O2-C3-C4 -56°; C5-C6-C7-N8 80°; C7-N8-O9-H23 177°	0.083

CO[C@H]1CC[C@@H](/C=N/O)OSC1

conformer	shape	ΔE (eV)
1	C1-O2-C3-C4 64°; C5-C6-C7-N8 -113°; C7-N8-O9-H23 178°	0.000
2	C1-O2-C3-C4 162°; C5-C6-C7-N8 -113°; C7-N8-O9-H23 179°	0.011
3	C1-O2-C3-C4 62°; C5-C6-C7-N8 -8°; C7-N8-O9-H23 -178°	0.021
4	C1-O2-C3-C4 163°; C5-C6-C7-N8 -16°; C7-N8-O9-H23 -179°	0.021
5	C1-O2-C3-C4 162°; C5-C6-C7-N8 -117°; C7-N8-O9-H23 178°	0.028

CO[C@H]1CC[C@@H](/C=N\O)OSC1

conformer	shape	ΔE (eV)
1	C1-O2-C3-C4 64°; C5-C6-C7-N8 -80°; C7-N8-O9-H23 -177°	0.000
2	C1-O2-C3-C4 163°; C5-C6-C7-N8 -77°; C7-N8-O9-H23 -178°	0.011
3	C1-O2-C3-C4 162°; C5-C6-C7-N8 -82°; C7-N8-O9-H23 -177°	0.015
4	C1-O2-C3-C4 81°; C5-C6-C7-N8 -77°; C7-N8-O9-H23 -177°	0.016

COC(=O)c1cncc(S[C@H](N)c2nnon2)c1

conformer	shape	ΔE (eV)
1	C1-O2-C3-O4 1°; O2-C3-C5-C6 179°; C8-C9-S10-C11 -90°; C9-S10-C11-N12 64°; S10-C11-N12-H25 50°	0.000
2	C1-O2-C3-O4 -1°; O2-C3-C5-C6 -179°; C8-C9-S10-C11 88°; C9-S10-C11-N12 -177°; S10-C11-N12-H25 -62°	0.030
3	C1-O2-C3-O4 0°; O2-C3-C5-C6 -179°; C8-C9-S10-C11 -103°; C9-S10-C11-N12 -180°; S10-C11-N12-H25 -63°	0.050
4	C1-O2-C3-O4 0°; O2-C3-C5-C6 -177°; C8-C9-S10-C11 97°; C9-S10-C11-N12 -64°; S10-C11-N12-H25 -59°	0.078
5	C1-O2-C3-O4 0°; O2-C3-C5-C6 -178°; C8-C9-S10-C11 82°; C9-S10-C11-N12 -178°; S10-C11-N12-H25 55°	0.089